**Reaction energies (computed, isolated molecules, 298.15 K, ±0.7 kcal/mol)**

| reaction | ΔH (kcal/mol) | Gibbs energy of reaction (kcal/mol) | log10 K |
| --- | --- | --- | --- |
| CC(=O)C1CCCC(P(=O)(O)O)C1 + ClCl = CC(=O)C1CC(P(=O)(O)O)CCC1Cl + Cl | -30.8 | -29.6 | 21.7 |
| CC(=O)C1CCCC(P(=O)(O)O)C1 + O = CC(O)(O)C1CCCC(P(=O)(O)O)C1 | -5.2 | 6.8 | -5.0 |
| CC(=O)C1CCCC(S)C1 + C = CC + O=CC1CCCC(S)C1 | 9.6 | 8.9 | -6.5 |
| CC(=O)C1CCCC(S)C1 + ClCl = CC(=O)C1CCC(Cl)C(S)C1 + Cl | -31.0 | -30.3 | 22.2 |
| CC(=O)NC1CCCC(C#N)C1 + ClCl = CC(=O)NC1CCCC(Cl)(C#N)C1 + Cl | -26.1 | -25.6 | 18.8 |
| CC(=O)NC1CCCC(C#N)C1 + O = CC(=O)O + N#CC1CCCC(N)C1 | 5.2 | 3.7 | -2.7 |
| CC(=O)NC1CCCC(C(C)=O)C1 + O = CC(=O)NC1CCCC(C(C)(O)O)C1 | -4.6 | 7.7 | -5.7 |
| CC(=O)NC1CCCC(C(C)=O)C1 + [H][H] = CC(=O)NC1CCCC(C(C)O)C1 | -13.2 | -4.1 | 3.0 |